Enthalpies of isomers, computed (isolated molecules, 298.15 K, machine-learned potential, ±0.9 kJ/mol)

**C9H7FN2**

{"isomer": "N#C[C@@H]1N[C@H]1c1ccc(F)cc1", "enthalpy_above_the_lowest_of_these_kj_per_mol": 0.0}
{"isomer": "N#C[C@@H]1N[C@@H]1c1ccc(F)cc1", "enthalpy_above_the_lowest_of_these_kj_per_mol": 4.0}

**C8H15NO2**

{"isomer": "CC(C)(C)C/C=N/CC(=O)O", "enthalpy_above_the_lowest_of_these_kj_per_mol": 0.0}
{"isomer": "CC(C)(C)C/C=N\\CC(=O)O", "enthalpy_above_the_lowest_of_these_kj_per_mol": 6.6}